## Calculated tautomers (gas phase, 298.15 K, ±3 kJ/mol)

tautomer A: tautomer B, ΔH (A to B) (kJ/mol), ΔG (A to B) (kJ/mol)
- CC(O)=Nn1cccc1: CC(=O)Nn1cccc1, -30, -34
- C=C(O)Nn1cccc1: CC(=O)Nn1cccc1, -94, -98
- CC(O)=NCNC(=O)C(CC1CC1)C(F)(F)F: CC(=O)NCNC(=O)C(CC1CC1)C(F)(F)F, -67, -65
- CC(=O)NCN=C(O)C(CC1CC1)C(F)(F)F: CC(=O)NCNC(=O)C(CC1CC1)C(F)(F)F, -47, -50
- CC(O)=NCNC(O)=C(CC1CC1)C(F)(F)F: CC(=O)NCNC(=O)C(CC1CC1)C(F)(F)F, -160, -160
- C=C(O)NCNC(O)=C(CC1CC1)C(F)(F)F: CC(=O)NCNC(=O)C(CC1CC1)C(F)(F)F, -212, -216
- CSC1C=C(O)N(N)CC1: CSC1CCN(N)C(=O)C1, -85, -90